## Bond lengths and angles of N#CCBCS (computed, gas phase, atoms numbered as in the SMILES, hydrogens last)

bond	length (Å)
N1#C2	1.156
C2-C3	1.457
C3-B4	1.577
B4-C5	1.554
C5-S6	1.808

angle	value (degrees)
N1-C2-C3	177.2
C2-C3-B4	115.3
C3-B4-C5	120.8
B4-C5-S6	112.8